# Isomers (calculated, isolated molecules, 298.15 K)

## C9H11NO (±0.2 kcal/mol)

| isomer | relative enthalpy (kcal/mol) |
| --- | --- |
| C=C(C)/C=N/Cc1ccco1 | 0.0 |
| C=C(C)/C=N\Cc1ccco1 | 7.0 |

## C13H19NOSi (±0.7 kcal/mol)

| isomer | relative enthalpy (kcal/mol) |
| --- | --- |
| C=Cc1ccc([Si](C)(C)C)c(NC(C)=O)c1 | 0.0 |
| Cc1ccc([C@@H]2NC(=O)[C@H]2[Si](C)(C)C)cc1 | 0.3 |
| C[Si](C)(C)[C@@H]1CC[C@H](c2ccncc2)C1=O | 0.9 |
| Cc1ccc(C[C@@](O)(C#N)[Si](C)(C)C)cc1 | 6.1 |
| Cc1ccc([C@@H]2C(=O)N[C@H]2[Si](C)(C)C)cc1 | 6.6 |
| C[Si](C)(C)[C@@H]1NC(=O)[C@H]1Cc1ccccc1 | 6.7 |
| Cc1ccc(CC(=O)/N=C/[Si](C)(C)C)cc1 | 10.7 |
| COc1ccc(C[C@@H](C#N)[Si](C)(C)C)cc1 | 12.7 |
| COc1ccc([C@@H](C#N)C[Si](C)(C)C)cc1 | 15.3 |
| C=Cc1cnc([Si](C)(C)C)c2c1CC[C@@H]2O | 15.5 |
| C=CO[C@@H](/C=C/c1ccncc1)[Si](C)(C)C | 40.2 |
| C=C[C@@H](O/C=C\c1ccncc1)[Si](C)(C)C | 40.4 |

## C9H19P (±0.2 kcal/mol)

| isomer | relative enthalpy (kcal/mol) |
| --- | --- |
| CC(C)[C@@H]1CC[C@H]1P(C)C | 0.0 |
| CC(C)[C@@H]1CC[C@@H]1P(C)C | 1.3 |